One bond to hydrogen stretched or pressed: calculated positions (Å) and forces (eV/Å, ±0.009); atoms in the order of the SMILES, hydrogens last

molecule                      bond    relaxed length (Å)  length (Å)  force on H, away from its neighbour (eV/Å)  energy above the relaxed shape (eV)
C=C[C@H]1C(=O)N[C@H]1CC(=O)O  C8–H19  1.092               1.419       -4.476                                      0.989

**C=C[C@H]1C(=O)N[C@H]1CC(=O)O**

atom x y z Fx Fy Fz
C1 0.578 2.618 -0.916 0.000 0.033 -0.013
C2 0.607 1.379 -1.404 0.028 -0.038 -0.029
C3 1.296 0.231 -0.746 0.040 0.028 -0.019
C4 1.847 0.451 0.678 -0.011 -0.017 -0.017
O5 2.657 1.184 1.181 0.007 0.012 0.004
N6 1.047 -0.536 1.178 0.029 -0.058 -0.027
C7 0.420 -0.889 -0.091 -0.149 0.379 0.156
C8 -1.079 -0.694 -0.115 -0.767 3.298 0.934
C9 -1.764 -1.607 0.863 -0.129 0.412 0.017
O10 -1.206 -2.323 1.655 0.066 -0.037 0.006
O11 -3.103 -1.529 0.769 -0.002 -0.047 0.008
H12 0.067 3.408 -1.446 0.002 0.002 -0.002
H13 1.082 2.870 0.007 0.006 0.002 0.017
H14 0.116 1.165 -2.348 -0.002 0.005 0.013
H15 2.057 -0.195 -1.401 -0.013 0.005 0.008
H16 0.981 -0.971 2.083 -0.007 0.005 0.002
H17 0.680 -1.894 -0.425 -0.061 -0.019 -0.026
H18 -1.489 -0.877 -1.110 -0.072 0.267 0.049
H19 -1.413 0.642 0.226 1.036 -4.223 -1.063
H20 -3.460 -2.124 1.441 -0.001 -0.009 -0.018